Computed positions (Å), relaxed positions (Å), forces (eV/Å, ±0.009) and work on the way back, half of force times distance (eV), distorted molecules. Atoms in the order of the SMILES, hydrogens last

## C=CC/C(C)=C/O

atom  x (Å)   y (Å)   z (Å)   x0 (Å)  y0 (Å)  z0 (Å)  Fx (eV/Å)  Fy (eV/Å)  Fz (eV/Å)  work (eV)
C1    -0.505  0.507   2.505   -0.596  0.541   2.601   -3.802     0.821      4.924      0.423
C2    0.251   0.670   1.475   0.299   0.582   1.615   -0.633     -7.021     -0.779     0.239
C3    0.596   -0.645  0.577   0.617   -0.570  0.708   1.334      2.240      5.338      0.448
C4    0.353   -0.186  -0.723  0.259   -0.284  -0.728  -7.333     -1.587     0.556      0.421
C5    -1.109  -0.103  -0.974  -1.197  -0.090  -1.027  0.154      -1.660     -0.543     -0.003
C6    1.152   -0.107  -1.664  1.228   -0.212  -1.643  10.147     -2.002     1.107      0.502
O7    1.205   0.044   -2.920  1.091   0.046   -2.976  -5.867     1.651      -5.369     0.486
H8    -1.225  -0.323  2.852   -1.151  -0.364  2.815   1.669      0.685      -1.283     0.071
H9    -0.660  1.336   3.290   -0.795  1.404   3.220   0.422      -0.876     -1.493     -0.006
H10   0.769   1.487   1.384   0.835   1.505   1.419   2.863      4.362      -0.982     0.117
H11   0.128   -1.482  1.206   0.073   -1.453  1.056   -0.008     0.814      -2.003     0.162
H12   1.665   -0.781  0.675   1.682   -0.800  0.770   0.472      -0.167     0.326      0.021
H13   -1.625  -1.029  -0.686  -1.769  -0.958  -0.696  -0.004     0.601      0.151      0.021
H14   -1.468  0.756   -0.575  -1.592  0.775   -0.492  -1.476     2.159      2.687      0.224
H15   -1.442  0.177   -1.922  -1.411  0.052   -2.086  0.023      -0.389     -2.600     0.238
H16   2.293   -0.390  -1.294  2.265   -0.369  -1.385  -2.413     0.821      -0.964     0.086
H17   0.114   0.165   -3.236  0.163   0.196   -3.171  4.453      -0.452     0.928      0.132

Sum of the work: 3.583 eV. Energy above the relaxed shape: 3.726 eV

## C[S@](=O)[C@H]1CC[C@@H]1Cc1ccccc1

atom  x (Å)   y (Å)   z (Å)   x0 (Å)  y0 (Å)  z0 (Å)  Fx (eV/Å)  Fy (eV/Å)  Fz (eV/Å)  work (eV)
C1    -3.071  -0.787  0.835   -3.135  -0.837  0.873   -1.541     -3.507     3.773      0.209
S2    -1.337  -0.885  1.033   -1.346  -0.896  1.034   1.206      0.039      -0.387     -0.006
O3    -1.027  -0.860  2.480   -1.054  -0.904  2.491   -0.175     -0.213     0.377      0.009
C4    -1.032  0.811   0.501   -1.056  0.797   0.478   -0.952     -0.534     -3.456     0.055
C5    -1.573  1.900   1.371   -1.580  1.937   1.374   1.082      0.755      0.986      0.012
C6    -0.150  2.644   1.134   -0.232  2.660   1.156   -2.971     1.182      1.419      0.147
C7    0.383   1.363   0.691   0.380   1.313   0.710   0.430      -3.029     1.535      0.090
C8    1.349   1.288   -0.396  1.345   1.273   -0.462  -1.042     0.182      -4.022     0.133
C9    1.560   -0.109  -0.906  1.549   -0.139  -0.944  -2.090     0.831      -2.428     0.045
C10   2.197   -1.007  -0.205  2.266   -1.053  -0.171  3.949      -2.907     3.899      0.269
C11   2.441   -2.378  -0.553  2.393   -2.377  -0.570  -1.829     1.449      -1.042     0.053
C12   1.789   -2.792  -1.693  1.802   -2.809  -1.753  0.168      -0.725     -0.816     0.032
C13   1.068   -1.853  -2.525  1.088   -1.908  -2.533  1.333      -4.950     0.411      0.148
C14   0.995   -0.619  -2.122  0.964   -0.582  -2.128  -1.499     5.930      -0.818     0.135
H15   -3.473  -0.066  1.525   -3.518  -0.024  1.486   -0.161     0.596      0.054      0.015
H16   -3.381  -0.688  -0.131  -3.398  -0.700  -0.175  -0.625     0.543      -2.647     0.060
H17   -3.551  -1.842  1.228   -3.519  -1.788  1.231   1.384      2.407      -0.949     0.086
H18   -1.456  0.881   -0.612  -1.365  0.866   -0.568  1.075      -0.127     2.077      0.096
H19   -1.659  1.523   2.421   -1.682  1.583   2.399   -0.125     0.581      -0.803     0.028
H20   -2.432  2.413   0.980   -2.488  2.445   1.058   -0.508     0.157      0.276      0.028
H21   -0.267  3.312   0.295   -0.283  3.359   0.322   0.089      0.528      -0.103     0.010
H22   0.147   3.141   2.055   0.218   3.153   2.015   0.681      0.058      -0.353     0.032
H23   0.760   0.763   1.559   0.798   0.790   1.574   -0.027     0.568      -0.401     0.004
H24   2.269   1.704   -0.127  2.298   1.714   -0.162  1.470      0.771      0.474      0.017
H25   0.959   1.877   -1.330  0.947   1.883   -1.276  0.616      -0.637     1.669      0.039
H26   2.728   -0.709  0.729   2.723   -0.726  0.755   -0.629     0.032      -0.564     -0.006
H27   2.991   -3.046  0.074   2.949   -3.071  0.043   0.235      -0.099     0.221      -0.007
H28   1.883   -3.840  -2.025  1.897   -3.840  -2.063  -0.135     0.618      0.149      -0.004
H29   0.647   -2.257  -3.436  0.628   -2.235  -3.456  -0.087     0.400      -0.018     0.005
H30   0.493   0.111   -2.863  0.410   0.118   -2.742  0.680      -0.898     1.485      0.058

Sum of the work: 1.793 eV. Energy above the relaxed shape: 1.805 eV

## C=C[C@H](C=O)/C=C\SC

atom  x (Å)   y (Å)   z (Å)   x0 (Å)  y0 (Å)  z0 (Å)  Fx (eV/Å)  Fy (eV/Å)  Fz (eV/Å)  work (eV)
C1    1.801   1.641   -1.099  1.797   1.644   -1.079  -2.157     0.175      1.297      0.018
C2    0.713   1.817   -0.256  0.747   1.804   -0.276  2.999      -1.042     -2.215     0.080
C3    -0.529  1.063   -0.427  -0.560  1.066   -0.442  -2.019     -0.294     -0.371     0.034
C4    -1.589  2.107   -0.850  -1.613  2.082   -0.842  -0.043     -1.445     1.284      0.024
O5    -2.549  2.369   -0.172  -2.569  2.383   -0.172  -0.171     0.325      -0.038     0.004
C6    -0.992  0.281   0.790   -0.943  0.303   0.787   1.085      0.582      -0.739     0.034
C7    -0.432  -0.880  1.105   -0.424  -0.889  1.099   0.281      -0.748     -0.285     0.005
S8    0.816   -1.665  0.120   0.818   -1.686  0.160   -0.297     -0.265     0.401      0.011
C9    0.491   -3.403  0.573   0.470   -3.396  0.609   -1.518     0.331      1.086      0.037
H10   1.777   0.938   -1.946  1.766   0.950   -1.909  -0.022     0.405      0.603      0.014
H11   2.684   2.216   -0.910  2.715   2.189   -0.917  0.363      0.112      -0.135     0.005
H12   0.766   2.488   0.560   0.801   2.489   0.564   0.142      0.622      0.671      0.004
H13   -0.435  0.358   -1.274  -0.439  0.378   -1.287  0.125      0.268      0.213      0.001
H14   -1.416  2.565   -1.797  -1.426  2.571   -1.814  0.224      0.650      -1.036     0.010
H15   -1.671  0.732   1.471   -1.669  0.756   1.448   -0.561     0.334      0.289      0.000
H16   -0.742  -1.401  1.998   -0.731  -1.406  2.000   0.077      -0.176     0.096      0.001
H17   -0.527  -3.710  0.240   -0.503  -3.706  0.239   0.795      0.262      0.063      0.010
H18   1.223   -4.034  0.109   1.242   -4.006  0.144   0.422      -0.178     -0.139     -0.001
H19   0.500   -3.516  1.690   0.521   -3.525  1.688   0.274      0.081      -1.045     0.004

Sum of the work: 0.292 eV. Energy above the relaxed shape: 0.294 eV

## Cc1ccc([C@@H]2CC[C@@H](C(F)F)CC2)cc1

atom  x (Å)   y (Å)   z (Å)   x0 (Å)  y0 (Å)  z0 (Å)  Fx (eV/Å)  Fy (eV/Å)  Fz (eV/Å)  work (eV)
C1    2.137   4.055   -3.064  2.172   3.930   -3.072  3.934      -6.253     3.002      0.448
C2    1.453   3.033   -2.130  1.502   2.935   -2.166  0.709      -3.731     -0.836     0.215
C3    0.636   3.273   -0.939  0.762   3.353   -1.062  7.034      14.175     -10.307    1.644
C4    0.105   2.586   -0.133  0.170   2.430   -0.206  -0.001     -13.320    -1.216     1.083
C5    0.310   1.103   -0.473  0.295   1.060   -0.425  -1.418     -0.732     2.864      0.095
C6    -0.355  -0.015  0.470   -0.350  0.066   0.507   4.328      6.006      4.335      0.334
C7    0.758   -0.930  1.234   0.683   -0.825  1.201   -3.806     -0.291     -4.162     0.196
C8    0.047   -1.781  2.202   0.024   -1.809  2.160   -3.961     -1.220     -2.521     0.116
C9    -0.985  -2.818  1.453   -1.013  -2.666  1.440   1.001      6.826      -0.419     0.507
C10   -1.752  -3.581  2.345   -1.682  -3.607  2.407   2.656      -1.514     3.783      0.230
F11   -0.772  -4.476  2.987   -0.765  -4.431  2.986   -1.497     0.879      -0.227     0.015
F12   -2.572  -4.355  1.733   -2.570  -4.411  1.759   -2.158     -1.675     -0.820     0.034
C13   -1.979  -1.817  0.808   -2.052  -1.790  0.745   -2.236     -1.284     -3.488     0.174
C14   -1.330  -0.732  -0.198  -1.390  -0.800  -0.208  -2.739     -4.543     -1.342     0.243
C15   1.056   0.659   -1.491  1.034   0.642   -1.534  1.872      2.076      -2.627     0.018
C16   1.714   1.669   -2.411  1.626   1.563   -2.388  -2.026     -1.301     1.312      0.173
H17   2.264   3.532   -3.987  2.248   3.545   -4.087  -0.002     0.165      -0.735     0.038
H18   1.602   4.843   -3.095  1.619   4.867   -3.102  -3.220     5.828      -0.586     0.045
H19   3.175   4.175   -2.605  3.182   4.152   -2.726  -1.332     0.486      -0.779     0.037
H20   0.637   4.506   -0.926  0.645   4.412   -0.869  -0.490     -2.728     0.770      0.148
H21   -0.321  2.647   0.669   -0.401  2.781   0.645   -4.852     1.892      8.453      0.219
H22   -0.846  0.722   1.361   -0.872  0.635   1.286   0.952      -2.160     -1.914     0.153
H23   1.374   -1.390  0.422   1.244   -1.379  0.442   -0.833     -0.554     0.675      0.058
H24   1.427   -0.374  1.693   1.405   -0.204  1.733   2.902      3.173      2.294      0.284
H25   0.635   -2.382  2.688   0.774   -2.445  2.628   3.834      -3.247     2.683      0.288
H26   -0.530  -1.328  2.993   -0.473  -1.253  2.962   -0.230     1.025      -0.141     0.034
H27   -0.452  -3.357  0.736   -0.511  -3.291  0.694   0.616      -1.084     -1.066     -0.032
H28   -2.206  -2.986  3.157   -2.219  -3.095  3.207   -0.075     -0.559     -0.271     0.024
H29   -2.794  -2.512  0.215   -2.768  -2.412  0.208   1.854      1.875      1.033      0.114
H30   -2.621  -1.266  1.518   -2.615  -1.237  1.504   0.631      -0.256     0.162      -0.003
H31   -2.079  -0.087  -0.629  -2.143  -0.161  -0.670  -0.512     0.087      0.005      0.013
H32   -0.850  -1.249  -1.075  -0.902  -1.349  -1.018  -0.528     0.091      0.715      0.030
H33   1.239   -0.388  -1.750  1.149   -0.415  -1.738  -0.311     0.286      0.401      0.013
H34   2.166   1.131   -3.301  2.188   1.213   -3.244  -0.098     1.583      0.971      0.091

Sum of the work: 7.081 eV. Energy above the relaxed shape: 6.983 eV

## C[S@](=O)/N=C\C=C\CF

atom  x (Å)   y (Å)   z (Å)   x0 (Å)  y0 (Å)  z0 (Å)  Fx (eV/Å)  Fy (eV/Å)  Fz (eV/Å)  work (eV)
C1    -2.751  -0.182  -2.202  -2.751  -0.182  -2.202  0.030      0.108      -0.068     0.000
S2    -1.948  0.956   -1.072  -1.948  0.956   -1.072  -1.094     0.661      -0.988     0.000
O3    -0.674  1.322   -1.716  -0.674  1.322   -1.716  0.154      -0.163     0.149      0.000
N4    -1.822  -0.197  0.148   -1.822  -0.197  0.148   -3.642     1.706      -3.179     0.000
C5    -0.722  -0.289  0.635   -0.741  -0.434  0.795   1.674      -6.531     7.905      1.090
C6    0.598   0.124   0.633   0.598   0.124   0.633   2.163      2.193      -1.723     0.000
C7    1.581   -0.294  1.441   1.581   -0.294  1.441   -0.422     -0.260     0.139      0.000
C8    2.986   0.186   1.333   2.986   0.186   1.333   -0.006     0.108      -0.067     0.000
F9    3.423   0.626   2.576   3.423   0.626   2.576   -0.041     -0.034     -0.029     0.000
H10   -3.661  -0.559  -1.747  -3.661  -0.559  -1.747  -0.022     -0.010     0.018      0.000
H11   -2.970  0.387   -3.101  -2.970  0.387   -3.101  -0.013     -0.034     -0.014     0.000
H12   -2.051  -0.986  -2.418  -2.051  -0.986  -2.418  -0.005     0.001      0.007      0.000
H13   -0.841  -1.162  1.600   -0.841  -1.162  1.600   0.593      2.029      -2.150     0.000
H14   0.770   0.859   -0.138  0.770   0.859   -0.138  0.723      0.253      -0.013     0.000
H15   1.381   -1.034  2.210   1.381   -1.034  2.210   -0.070     -0.009     -0.001     0.000
H16   3.652   -0.621  1.026   3.652   -0.621  1.026   -0.028     -0.012     -0.003     0.000
H17   3.069   1.012   0.629   3.069   1.012   0.629   0.006      -0.004     0.014      0.000

Sum of the work: 1.090 eV. Energy above the relaxed shape: 1.239 eV